# Proton affinities (computed, gas phase, 298.15 K, ±0.5 kcal/mol)

## CCC1C=CC=CC1=O

ion formed	atom	proton affinity (kcal/mol)
CCC1C=CC=CC1=[OH+]	O	211.1

## COC1C=CC=CC1=O

ion formed	atom	proton affinity (kcal/mol)
COC1C=CC=CC1=[OH+]	O	210.6
C[OH+]C1C=CC=CC1=O	O	200.5

## COc1ccc(C2C=CC=CC2=O)cc1

ion formed	atom	proton affinity (kcal/mol)
COc1ccc(C2C=CC=CC2=[OH+])cc1	O	217.1
C[OH+]c1ccc(C2C=CC=CC2=O)cc1	O	189.7

## CS(=O)C1C=CC=CC1=O

ion formed	atom	proton affinity (kcal/mol)
CS(=[OH+])C1C=CC=CC1=O	O	216.3
CS(=O)C1C=CC=CC1=[OH+]	O	214.2

## C[Si](C)(C)C1C=CC=CC1=O

ion formed	atom	proton affinity (kcal/mol)
C[Si](C)(C)C1C=CC=CC1=[OH+]	O	225.3

## N#CC1C=CC=CC1=O

ion formed	atom	proton affinity (kcal/mol)
N#CC1C=CC=CC1=[OH+]	O	196.6
[NH+]#CC1C=CC=CC1=O	N	190.6

## N#CCC1C=CC=CC1=O

ion formed	atom	proton affinity (kcal/mol)
N#CCC1C=CC=CC1=[OH+]	O	202.4
[NH+]#CCC1C=CC=CC1=O	N	193.4

## NC(=O)C1C=CC=CC1=O

ion formed	atom	proton affinity (kcal/mol)
NC(=[OH+])C1C=CC=CC1=O	O	213.5
NC(=O)C1C=CC=CC1=[OH+]	O	213.2